# Computed isomers (gas phase, 298.15 K, machine-learned potential, ±1.9 kJ/mol)

## C10H14O3

isomer: ΔH relative to the lowest isomer listed (kJ/mol)
- COCC(O)(O)Cc1ccccc1: 0.0
- CO[C@@H](CO)COc1ccccc1: 82.1

## C15H17ClN6O

- C=Cc1nnnc(C(=O)[C@@]23CCC[C@@H](N)[C@]2(C#N)CCN3)c1Cl: 0.0
- C=Cc1nnnc(C(=O)[C@@]23CCC[C@H](N)[C@]2(C#N)CCN3)c1Cl: 11.6
- C=Cc1nnnc(C(=O)[C@@]23CCC[C@H](N)[C@@]2(C#N)CCN3)c1Cl: 12.3
- C=Cc1nnnc(C(=O)[C@@]23CCC[C@@H](N)[C@@]2(C#N)CCN3)c1Cl: 32.3